# Bond strengths (calculated, gas phase, 298.15 K, ±0.5 kcal/mol)

## O=S(=O)(OCc1ccccc1)c1ccccc1

bond: radicals formed, bond dissociation enthalpy (kcal/mol)
C-H: O=S(=O)(OCc1ccccc1)c1[c]cccc1 + hydrogen atom ([H]), 114.7
C-H: O=S(=O)(OCc1[c]cccc1)c1ccccc1 + hydrogen atom ([H]), 113.3
C-H: O=S(=O)(OCc1ccccc1)c1c[c]ccc1 + hydrogen atom ([H]), 113.2
C-H: O=S(=O)(OCc1ccccc1)c1cc[c]cc1 + hydrogen atom ([H]), 113.0
C-H: O=S(=O)(OCc1c[c]ccc1)c1ccccc1 + hydrogen atom ([H]), 113.0
C-H: O=S(=O)(OCc1cc[c]cc1)c1ccccc1 + hydrogen atom ([H]), 112.9
C-C: [CH2]OS(=O)(=O)c1ccccc1 + phenyl radical ([c]1ccccc1), 104.7
C-S: O=[S](=O)OCc1ccccc1 + phenyl radical ([c]1ccccc1), 89.5
C-H: O=S(=O)(O[CH]c1ccccc1)c1ccccc1 + hydrogen atom ([H]), 88.4
O-S: O=[S](=O)c1ccccc1 + [O]Cc1ccccc1, 81.9
C-O: [O]S(=O)(=O)c1ccccc1 + benzyl radical ([CH2]c1ccccc1), 77.6

## NC(=O)N1CCN(C(=O)O)CC1

O-H: NC(=O)N1CCN(C([O])=O)CC1 + hydrogen atom ([H]), 108.2
C-O: NC(=O)N1CCN([C]=O)CC1 + hydroxyl radical ([OH]), 107.9
N-H: [NH]C(=O)N1CCN(C(=O)O)CC1 + hydrogen atom ([H]), 106.8
C-N: NC(=O)N1CC[N]CC1 + O=[C]O, 96.5
C-N: amino radical ([NH2]) + O=[C]N1CCN(C(=O)O)CC1, 94.9
C-H: NC(=O)N1C[CH]N(C(=O)O)CC1 + hydrogen atom ([H]), 94.8
C-H: NC(=O)N1[CH]CN(C(=O)O)CC1 + hydrogen atom ([H]), 93.2
C-N: N[C]=O + O=C(O)N1CC[N]CC1, 89.0

## COc1coc(C(C)C)n1

C-H: COc1[c]oc(C(C)C)n1 + hydrogen atom ([H]), 121.9
C-C: COc1co[c]n1 + isopropyl radical (C[CH]C), 110.8
C-O: methoxy radical (C[O]) + CC(C)c1n[c]co1, 106.7
C-H: [CH2]C(C)c1nc(OC)co1 + hydrogen atom ([H]), 102.7
C-H: [CH2]Oc1coc(C(C)C)n1 + hydrogen atom ([H]), 97.9
C-H: COc1coc([C](C)C)n1 + hydrogen atom ([H]), 82.0
C-C: C[CH]c1nc(OC)co1 + methyl radical ([CH3]), 74.0
C-O: methyl radical ([CH3]) + CC(C)c1nc([O])co1, 58.1

## SCCCCCC1CC1

C-H: SCCCCCC1[CH]C1 + hydrogen atom ([H]), 108.7
C-H: SCCCCC[C]1CC1 + hydrogen atom ([H]), 106.2
C-H: SCC[CH]CCC1CC1 + hydrogen atom ([H]), 99.3
C-H: SCCC[CH]CC1CC1 + hydrogen atom ([H]), 99.1
C-C: [CH2]CCCCS + [CH]1CC1, 98.2
C-H: SC[CH]CCCC1CC1 + hydrogen atom ([H]), 97.6
C-H: SCCCC[CH]C1CC1 + hydrogen atom ([H]), 97.4
C-H: S[CH]CCCCC1CC1 + hydrogen atom ([H]), 93.7
C-C: [CH2]CCS + [CH2]CC1CC1, 88.8
C-C: [CH2]CS + [CH2]CCC1CC1, 88.1
S-H: [S]CCCCCC1CC1 + hydrogen atom ([H]), 86.7
C-C: [CH2]CCCS + [CH2]C1CC1, 86.1
C-C: [CH2]S + [CH2]CCCC1CC1, 83.1
C-S: sulfanyl radical ([SH]) + [CH2]CCCCC1CC1, 74.6

## O=Cc1ccncc1Br

C-H: O=Cc1[c]cncc1Br + hydrogen atom ([H]), 115.3
C-H: O=Cc1c[c]ncc1Br + hydrogen atom ([H]), 108.8
C-H: O=Cc1ccn[c]c1Br + hydrogen atom ([H]), 108.7
C-C: formyl radical ([CH]=O) + Brc1[c]ccnc1, 96.3
C-H: O=[C]c1ccncc1Br + hydrogen atom ([H]), 91.6
C-Br: O=Cc1[c]cncc1 + bromine atom ([Br]), 82.4

## CC(C)(S)CC(F)(F)F

C-F: CC(C)(S)C[C](F)F + fluorine atom ([F]), 126.1
C-H: [CH2]C(C)(S)CC(F)(F)F + hydrogen atom ([H]), 101.0
C-H: CC(C)(S)[CH]C(F)(F)F + hydrogen atom ([H]), 99.1
C-C: [CH2]C(C)(C)S + F[C](F)F, 97.1
S-H: CC(C)([S])CC(F)(F)F + hydrogen atom ([H]), 87.9
C-C: C[C](C)S + [CH2]C(F)(F)F, 83.2
C-C: methyl radical ([CH3]) + C[C](S)CC(F)(F)F, 81.2
C-S: C[C](C)CC(F)(F)F + sulfanyl radical ([SH]), 69.6

## C[Si](C)(C)c1cnon1

C-H: C[Si](C)(C)c1[c]non1 + hydrogen atom ([H]), 118.6
C-Si: C[Si](C)C + [c]1cnon1, 113.6
C-H: [CH2][Si](C)(C)c1cnon1 + hydrogen atom ([H]), 101.4
C-Si: methyl radical ([CH3]) + C[Si](C)c1cnon1, 92.5